Reaction energies (calculated, isolated molecules, 298.15 K, from a machine-learned potential, ±0.6 kcal/mol)

reaction: type; heat of reaction (kcal/mol)
- NCCC#CCC=O + ClCl (chlorine) = NCC(Cl)C#CCC=O + Cl (hydrogen chloride): chlorination of a saturated carbon; -28.3
- NCCC#CCF + ClCl (chlorine) = NCCC#CC(F)Cl + Cl (hydrogen chloride): chlorination of a saturated carbon; -28.1
- NCCC#CCO + C (methane) = C#CCO (hydroxymethylacetylene) + CCCN: exchange of groups with methane; 7.8